Computed conformers of CO[C@@H]1CCN[C@@H](C(N)=O)C1 (gas phase, atoms numbered as in the SMILES, hydrogens last, machine-learned potential, ±0.004 eV):

conformer,shape,ΔE (eV)
1,C1-O2-C3-C4 -169°; N6-C7-C8-N9 -21°; C7-C8-N9-H22 -173°; O2 on C3 axial; C8 on C7 equatorial,0.000
2,C1-O2-C3-C4 -163°; N6-C7-C8-N9 165°; C7-C8-N9-H22 8°; O2 on C3 equatorial; C8 on C7 axial,0.138
3,C1-O2-C3-C4 -163°; N6-C7-C8-N9 10°; C7-C8-N9-H22 0°,0.201